## Heats of reaction, calculated (gas phase, 298.15 K, machine-learned potential, ±0.8 kcal/mol)

{"reaction": "CCCc1ccnc(S(C)(=O)=O)n1 → CS(=O)(=O)c1nccc(C2CC2)n1 + [H][H]", "heat_of_reaction_kcal_per_mol": 33.3, "delta_g_kcal_per_mol": 25.5}
{"reaction": "CS(=O)(=O)c1ncc([N+](=O)[O-])c(C2CC2)n1 + O → CS(=O)(=O)c1nccc(C2CC2)n1 + O[N+](=O)[O-]", "heat_of_reaction_kcal_per_mol": 22.4, "delta_g_kcal_per_mol": 21.0}
{"reaction": "CS(=O)(=O)c1nc(CO)cc([N+](=O)[O-])n1 + O → CS(=O)(=O)c1nccc(CO)n1 + O[N+](=O)[O-]", "heat_of_reaction_kcal_per_mol": 24.7, "delta_g_kcal_per_mol": 23.5}
{"reaction": "CS(=O)(=O)c1ncc(Cl)c(CO)n1 + Cl → CS(=O)(=O)c1nccc(CO)n1 + ClCl", "heat_of_reaction_kcal_per_mol": 27.3, "delta_g_kcal_per_mol": 26.7}
{"reaction": "CS(=O)(=O)c1nc([SiH3])cc(Cl)n1 + Cl → CS(=O)(=O)c1nccc([SiH3])n1 + ClCl", "heat_of_reaction_kcal_per_mol": 30.1, "delta_g_kcal_per_mol": 29.5}
{"reaction": "CS(=O)(=O)c1ncc([N+](=O)[O-])c([SiH3])n1 + O → CS(=O)(=O)c1nccc([SiH3])n1 + O[N+](=O)[O-]", "heat_of_reaction_kcal_per_mol": 25.6, "delta_g_kcal_per_mol": 23.4}